Calculated positions (nm), a relaxed molecule. Atoms in no particular order

23
C8H14S
H -0.1223 -0.1451 0.0939
H -0.0368 -0.1841 -0.1377
H -0.0136 0.1067 -0.1734
C -0.0592 0.0793 -0.0782
H -0.1525 0.2694 -0.0358
H -0.1570 0.0358 -0.1009
H 0.1202 0.0210 0.0225
C 0.1519 -0.1117 -0.2127
C 0.0573 -0.1448 -0.0981
C -0.0779 0.2031 0.0084
H -0.1446 0.0190 0.2954
S 0.0639 -0.1661 0.2316
H 0.1014 -0.2240 -0.0373
H 0.0151 0.2606 0.0123
H 0.2454 -0.0706 -0.1747
H -0.1636 0.2427 0.2098
H 0.1366 -0.0609 0.2713
H 0.1090 -0.0393 -0.2817
C 0.0258 -0.0261 -0.0076
C -0.1203 0.1657 0.1472
H 0.1758 -0.2012 -0.2700
C -0.0456 -0.0713 0.1201
C -0.1091 0.0418 0.1957

SMILES: CC[C@H]1CCC=C[C@@H]1S